**Calculated tautomeric equilibria (gas phase, 298.15 K, ±1.4 to 4 kJ/mol)**

| tautomer A | tautomer B | ΔH (A to B) (kJ/mol) | ΔG (A to B) (kJ/mol) |
| --- | --- | --- | --- |
| COc1ccccc1CC(=O)c1cncc2ccccc12 | COc1ccccc1C=C(O)c1cncc2ccccc12 | 30.2 | 29.7 |
| COc1ccnnc1NC(=O)c1cc[nH]c1C | COc1ccnnc1N=C(O)C1C=CN=C1C | 92.8 | 96.0 |
| COc1ccnnc1NC(=O)c1cc[nH]c1C | COc1ccnnc1N=C(O)c1cc[nH]c1C | 7.9 | 10.9 |
| COc1ccnnc1NC(=O)c1cc[nH]c1C | COc1ccn[nH]c1=NC(=O)c1cc[nH]c1C | 1.5 | 4.0 |
| COc1ccnnc1NC(=O)c1cc[nH]c1C | COc1ccn[nH]c1=NC(=O)C1C=CN=C1C | 83.1 | 86.1 |
| COc1cn[nH]n1 | COc1c[nH]nn1 | 17.8 | 17.6 |
| COc1cn[nH]n1 | COc1cnn[nH]1 | 25.9 | 25.7 |